Enthalpies of homolysis (computed, isolated molecules, 298.15 K, ±0.5 kcal/mol):

CC(=O)C=Cc1ccc(N)cc1

bond: radicals formed, enthalpy of homolysis (kcal/mol)
C-C: [CH3] + Nc1ccc(C=C[C]=O)cc1, 83.7
N-H: CC(=O)C=Cc1ccc([NH])cc1 + [H], 89.7
C-H: [CH2]C(=O)C=Cc1ccc(N)cc1 + [H], 96.2
C-C: C[C]=O + [CH]=Cc1ccc(N)cc1, 97.6
C-H: CC(=O)C=[C]c1ccc(N)cc1 + [H], 103.0
C-N: CC(=O)C=Cc1cc[c]cc1 + [NH2], 105.4
C-H: CC(=O)[C]=Cc1ccc(N)cc1 + [H], 110.9
C-H: CC(=O)C=Cc1[c]cc(N)cc1 + [H], 112.9
C-H: CC(=O)C=Cc1c[c]c(N)cc1 + [H], 113.5
C-C: [CH]=CC(C)=O + Nc1cc[c]cc1, 119.1

CC(=O)C=Cc1ccco1

C-C: [CH3] + O=[C]C=Cc1ccco1, 84.3
C-H: [CH2]C(=O)C=Cc1ccco1 + [H], 95.8
C-C: C[C]=O + [CH]=Cc1ccco1, 98.8
C-H: CC(=O)C=[C]c1ccco1 + [H], 105.1
C-H: CC(=O)[C]=Cc1ccco1 + [H], 112.2
C-H: CC(=O)C=Cc1cc[c]o1 + [H], 119.8
C-H: CC(=O)C=Cc1c[c]co1 + [H], 120.2
C-H: CC(=O)C=Cc1[c]cco1 + [H], 120.3
C-C: [CH]=CC(C)=O + [c]1ccco1, 127.6

CC(=O)C=Cc1cccs1

C-C: [CH3] + O=[C]C=Cc1cccs1, 84.1
C-H: [CH2]C(=O)C=Cc1cccs1 + [H], 95.9
C-C: C[C]=O + [CH]=Cc1cccs1, 97.7
C-H: CC(=O)C=[C]c1cccs1 + [H], 102.3
C-H: CC(=O)[C]=Cc1cccs1 + [H], 111.3
C-H: CC(=O)C=Cc1c[c]cs1 + [H], 115.8
C-H: CC(=O)C=Cc1[c]ccs1 + [H], 115.9
C-H: CC(=O)C=Cc1cc[c]s1 + [H], 117.6
C-C: [CH]=CC(C)=O + [c]1cccs1, 123.3

CC(=O)CC=CC(=O)O

C-C: C[C]=O + [CH2]C=CC(=O)O, 66.4
C-H: CC(=O)[CH]C=CC(=O)O + [H], 80.7
C-C: [CH3] + O=[C]CC=CC(=O)O, 85.3
C-C: [CH2]C(C)=O + [CH]=CC(=O)O, 96.7
C-H: [CH2]C(=O)CC=CC(=O)O + [H], 96.7
C-C: [CH]=CCC(C)=O + O=[C]O, 105.2
C-H: CC(=O)C[C]=CC(=O)O + [H], 108.8
C-O: CC(=O)CC=C[C]=O + [OH], 108.9
O-H: CC(=O)CC=CC([O])=O + [H], 109.8
C-H: CC(=O)CC=[C]C(=O)O + [H], 112.5

CC(=O)CC=CC1CC1

C-C: C[C]=O + [CH2]C=CC1CC1, 67.0
C-H: CC(=O)[CH]C=CC1CC1 + [H], 79.0
C-C: [CH3] + O=[C]CC=CC1CC1, 84.6
C-C: [CH2]C(C)=O + [CH]=CC1CC1, 94.7
C-H: CC(=O)CC=C[C]1CC1 + [H], 95.1
C-H: [CH2]C(=O)CC=CC1CC1 + [H], 96.1
C-H: CC(=O)CC=[C]C1CC1 + [H], 107.4
C-H: CC(=O)CC=CC1[CH]C1 + [H], 108.6
C-H: CC(=O)C[C]=CC1CC1 + [H], 108.9
C-C: [CH]=CCC(C)=O + [CH]1CC1, 110.5

CC(=O)CC=CC1CO1

C-C: C[C]=O + [CH2]C=CC1CO1, 67.6
C-H: CC(=O)[CH]C=CC1CO1 + [H], 81.0
C-C: [CH3] + O=[C]CC=CC1CO1, 84.9
C-H: CC(=O)CC=C[C]1CO1 + [H], 92.7
C-C: [CH2]C(C)=O + [CH]=CC1CO1, 96.0
C-H: [CH2]C(=O)CC=CC1CO1 + [H], 97.0
C-H: CC(=O)CC=CC1[CH]O1 + [H], 103.3
C-C: [CH]=CCC(C)=O + [CH]1CO1, 108.0
C-H: CC(=O)C[C]=CC1CO1 + [H], 108.7
C-H: CC(=O)CC=[C]C1CO1 + [H], 109.4

CC(=O)CC=CCC(C)=O

C-C: C[C]=O + [CH2]C=CCC(C)=O, 69.5
C-H: CC(=O)[CH]C=CCC(C)=O + [H], 80.9
C-C: [CH3] + CC(=O)CC=CC[C]=O, 85.3
C-C: [CH2]C(C)=O + [CH]=CCC(C)=O, 95.9
C-H: [CH2]C(=O)CC=CCC(C)=O + [H], 96.8
C-H: CC(=O)C[C]=CCC(C)=O + [H], 109.2

CC(=O)CC=CCCO

C-C: C[C]=O + [CH2]C=CCCO, 70.4
C-C: [CH2]C=CCC(C)=O + [CH2]O, 74.7
C-H: CC(=O)[CH]C=CCCO + [H], 82.9
C-C: [CH3] + O=[C]CC=CCCO, 85.5
C-H: CC(=O)CC=C[CH]CO + [H], 88.5
C-H: CC(=O)CC=CC[CH]O + [H], 94.5
C-H: [CH2]C(=O)CC=CCCO + [H], 96.6
C-C: [CH2]C(C)=O + [CH]=CCCO, 96.8
C-O: [CH2]CC=CCC(C)=O + [OH], 97.1
C-C: [CH]=CCC(C)=O + [CH2]CO, 103.8
O-H: CC(=O)CC=CCC[O] + [H], 107.4
C-H: CC(=O)CC=[C]CCO + [H], 108.0
C-H: CC(=O)C[C]=CCCO + [H], 108.7